## Proton affinity by substituent (calculated, gas phase, 298.15 K, from a machine-learned potential, ±2 kJ/mol)

| substituent | molecule | product | proton affinity (kJ/mol) |
| --- | --- | --- | --- |
| H | CC(CC=O)OC(F)(F)F | CC(CC=[OH+])OC(F)(F)F | 790 |
| ethyl | CCCC(CC=O)OC(F)(F)F | CCCC(CC=[OH+])OC(F)(F)F | 798 |
| isopropenyl | C=C(C)CC(CC=O)OC(F)(F)F | C=C(C)CC(CC=[OH+])OC(F)(F)F | 799 |
| ethynyl | C#CCC(CC=O)OC(F)(F)F | C#CCC(CC=[OH+])OC(F)(F)F | 811 |
| acetoxy | CC(=O)OCC(CC=O)OC(F)(F)F | CC(=O)OCC(CC=[OH+])OC(F)(F)F | 817 |
| 4-methylphenyl | Cc1ccc(CC(CC=O)OC(F)(F)F)cc1 | Cc1ccc(CC(CC=[OH+])OC(F)(F)F)cc1 | 818 |
| hydroxymethyl | O=CCC(CCO)OC(F)(F)F | OCCC(CC=[OH+])OC(F)(F)F | 846 |